Bond lengths and angles, computed (gas phase, atoms numbered as in the SMILES, hydrogens last)

**CC(=O)NCC[C@@H](C)C(C)=O**

bond     length (Å)
C1-C2    1.509
C2=O3    1.222
C2-N4    1.355
N4-C5    1.453
C5-C6    1.523
C6-C7    1.522
C7-C8    1.532
C7-C9    1.523
C9-C10   1.502
C9=O11   1.213
C1-H12   1.088
C1-H13   1.088
C1-H14   1.087
N4-H15   1.003
C5-H16   1.088
C5-H17   1.089
C6-H18   1.091
C6-H19   1.093
C7-H20   1.092
C8-H21   1.089
C8-H22   1.090
C8-H23   1.089
C10-H24  1.090
C10-H25  1.086
C10-H26  1.091

angle       value (degrees)
C1-C2-O3    121.8
C1-C2-N4    115.8
O3-C2-N4    122.4
C2-N4-C5    122.6
N4-C5-C6    113.4
C5-C6-C7    114.0
C6-C7-C8    110.4
C6-C7-C9    111.2
C8-C7-C9    108.2
C7-C9-C10   116.8
C7-C9-O11   121.0
C10-C9-O11  122.1

**COc1ccc(/C(=C/CCO)C2CC2)cc1**

bond     length (Å)
C1-O2    1.414
O2-C3    1.360
C3:C4    1.396
C4:C5    1.382
C5:C6    1.402
C6-C7    1.483
C7=C8    1.345
C8-C9    1.497
C9-C10   1.524
C10-O11  1.418
C7-C12   1.497
C12-C13  1.504
C13-C14  1.500
C6:C15   1.393
C15:C16  1.394
C16:C3   1.391
C14-C12  1.506
C1-H17   1.085
C1-H18   1.091
C1-H19   1.091
C4-H20   1.081
C5-H21   1.082
C8-H22   1.087
C9-H23   1.094
C9-H24   1.088
C10-H25  1.095
C10-H26  1.088
O11-H27  0.961
C12-H28  1.084
C13-H29  1.080
C13-H30  1.080
C14-H31  1.080
C14-H32  1.080
C15-H33  1.081
C16-H34  1.079

angle      value (degrees)
C1-O2-C3   116.8
O2-C3-C4   115.8
O2-C3-C16  124.6
C4-C3-C16  119.5
C3-C4-C5   120.2
C4-C5-C6   121.5
C5-C6-C7   121.9
C5-C6-C15  117.4
C7-C6-C15  120.7
C6-C7-C8   120.5
C6-C7-C12  117.1
C8-C7-C12  122.2
C7-C8-C9   127.0
C8-C9-C10  110.7

**CC(=O)OCN(C)/C=C/CN**

bond     length (Å)
C1-C2    1.499
C2=O3    1.205
C2-O4    1.347
O4-C5    1.458
C5-N6    1.412
N6-C7    1.449
N6-C8    1.390
C8=C9    1.339
C9-C10   1.494
C10-N11  1.466
C1-H12   1.088
C1-H13   1.087
C1-H14   1.084
C5-H15   1.086
C5-H16   1.085
C7-H17   1.089
C7-H18   1.095
C7-H19   1.085
C8-H20   1.085
C9-H21   1.082
C10-H22  1.097
C10-H23  1.092
N11-H24  1.012
N11-H25  1.012

angle       value (degrees)
C1-C2-O3    125.2
C1-C2-O4    110.8
O3-C2-O4    124.0
C2-O4-C5    116.5
O4-C5-N6    113.9
C5-N6-C7    118.3
C5-N6-C8    116.6
C7-N6-C8    117.4
N6-C8-C9    126.7
C8-C9-C10   121.8
C9-C10-N11  110.1

**CC(=O)OCN(C)/C=C\CN**

bond     length (Å)
C1-C2    1.499
C2=O3    1.206
C2-O4    1.345
O4-C5    1.461
C5-N6    1.418
N6-C7    1.455
N6-C8    1.420
C8=C9    1.336
C9-C10   1.500
C10-N11  1.466
C1-H12   1.088
C1-H13   1.088
C1-H14   1.084
C5-H15   1.083
C5-H16   1.087
C7-H17   1.088
C7-H18   1.095
C7-H19   1.087
C8-H20   1.086
C9-H21   1.084
C10-H22  1.089
C10-H23  1.091
N11-H24  1.014
N11-H25  1.012

angle       value (degrees)
C1-C2-O3    124.7
C1-C2-O4    110.7
O3-C2-O4    124.6
C2-O4-C5    117.3
O4-C5-N6    112.1
C5-N6-C7    113.8
C5-N6-C8    116.2
C7-N6-C8    112.8
N6-C8-C9    125.5
C8-C9-C10   126.3
C9-C10-N11  115.0

**OCCc1nc([C@@H](O)CC[C@H]2CCO[C@](F)(Cl)SCC2)ns1**

bond      length (Å)
O1-C2     1.417
C2-C3     1.518
C3-C4     1.494
C4:N5     1.309
N5:C6     1.370
C6-C7     1.501
C7-O8     1.419
C7-C9     1.527
C9-C10    1.528
C10-C11   1.536
C11-C12   1.538
C12-C13   1.523
C13-O14   1.440
O14-C15   1.351
C15-F16   1.351
C15-Cl17  1.804
C15-S18   1.808
S18-C19   1.820
C19-C20   1.522
C6:N21    1.312
N21:S22   1.650
S22:C4    1.716
C20-C11   1.530
O1-H23    0.960
C2-H24    1.093
C2-H25    1.095
C3-H26    1.091
C3-H27    1.089
C7-H28    1.089
O8-H29    0.963
C9-H30    1.092
C9-H31    1.091
C10-H32   1.094
C10-H33   1.094
C11-H34   1.091
C12-H35   1.094
C12-H36   1.093
C13-H37   1.090
C13-H38   1.088
C19-H39   1.088
C19-H40   1.088
C20-H41   1.096
C20-H42   1.091

angle       value (degrees)
O1-C2-C3    107.8
C2-C3-C4    112.9
C3-C4-N5    124.7
C3-C4-S22   124.2
N5-C4-S22   111.1
C4-N5-C6    109.1
N5-C6-C7    118.1
N5-C6-N21   119.4
C7-C6-N21   122.5
C6-C7-O8    108.7
C6-C7-C9    113.3
O8-C7-C9    110.4
C7-C9-C10   115.4
C9-C10-C11  118.0

**Cc1ncc(C(=O)Cc2cc(Cl)nnn2)nc1C(F)(F)F**

bond      length (Å)
C1-C2     1.496
C2:N3     1.338
N3:C4     1.331
C4:C5     1.390
C5-C6     1.496
C6=O7     1.208
C6-C8     1.519
C8-C9     1.498
C9:C10    1.381
C10:C11   1.380
C11-Cl12  1.715
C11:N13   1.328
N13:N14   1.325
N14:N15   1.316
C5:N16    1.332
N16:C17   1.323
C17-C18   1.515
C18-F19   1.326
C18-F20   1.337
C18-F21   1.340
C17:C2    1.404
N15:C9    1.342
C1-H22    1.090
C1-H23    1.087
C1-H24    1.085
C4-H25    1.081
C8-H26    1.089
C8-H27    1.091
C10-H28   1.079

angle      value (degrees)
C1-C2-N3   116.9
C1-C2-C17  123.6
N3-C2-C17  119.5
C2-N3-C4   117.9
N3-C4-C5   121.7
C4-C5-C6   121.4
C4-C5-N16  121.2
C6-C5-N16  117.4
C5-C6-O7   120.7
C5-C6-C8   116.9
O7-C6-C8   122.3
C6-C8-C9   112.3
C8-C9-C10  123.4
C8-C9-N15  115.3